Calculated electron affinities of radicals (gas phase, 298.15 K, machine-learned potential, ±2 kJ/mol)

radical	anion	electron affinity (kJ/mol)
CC#CC1NC(=O)[C]1C	CC#CC1NC(=O)[C-]1C	160.8
CC#CC1[C](C(C)=O)NC1=O	CC#CC1C(=O)N[C-]1C(C)=O	173.4
CC#CC1[C](C#N)NC1=O	CC#CC1C(=O)N[C-]1C#N	174.9
CC#CC1NC(=O)[C]1Oc1ccccc1	CC#CC1NC(=O)[C-]1Oc1ccccc1	181.7
CC#CC1[CH]C(=O)N1	CC#CC1[CH-]C(=O)N1	183.0
CC#C[C]1C(=O)NC1Cc1ccccc1	CC#C[C-]1C(=O)NC1Cc1ccccc1	184.5
CC(=O)C1C(=O)NC1c1ccc([NH])cc1	CC(=O)C1C(=O)NC1c1ccc([NH-])cc1	198.6
CC#C[C]1C(=O)NC1C(C)=O	CC#C[C-]1C(=O)NC1C(C)=O	208.2
CC#C[C]1C(=O)NC1Oc1ccccc1	CC#C[C-]1C(=O)NC1Oc1ccccc1	213.1
[CH2]C(=O)C1C(=O)NC1c1ccc(N)cc1	[CH2-]C(=O)C1C(=O)NC1c1ccc(N)cc1	215.8
CC#C[C]1C(=O)NC1C#N	CC#C[C-]1C(=O)NC1C#N	237.7
[CH2]C(=O)C1NC(=O)C1C#CC	[CH2-]C(=O)C1NC(=O)C1C#CC	239.4
CC(=O)[C]1C(=O)NC1c1ccc(N)cc1	CC(=O)[C-]1C(=O)NC1c1ccc(N)cc1	275.0
CC#CC1[N]C(=O)C1C	CC#CC1[N-]C(=O)C1C	282.7
CC#CC1CC(=O)[N]1	CC#CC1CC(=O)[N-]1	284.1
CC#CC1C(=O)[N]C1Cc1ccccc1	CC#CC1C(=O)[N-]C1Cc1ccccc1	298.5
CC(=O)C1C(=O)[N]C1c1ccc(N)cc1	CC(=O)C1C(=O)[N-]C1c1ccc(N)cc1	312.8
CC#CC1C(=O)[N]C1C(C)=O	CC#CC1C(=O)[N-]C1C(C)=O	327.1